A distorted molecule, computed positions (Å), displacements from the relaxed shape (Å), forces (kJ/mol/Å, ±0.9) and work on the way back, half of force times distance (kJ/mol). Atoms in the order of the SMILES, hydrogens last

## C=CCCC(=O)O/N=C/c1ccco1

{"atoms": ["C", "C", "C", "C", "C", "O", "O", "N", "C", "C", "C", "C", "C", "O", "H", "H", "H", "H", "H", "H", "H", "H", "H", "H", "H"],
 "positions": [[0.798, 3.762, -1.015], [-0.056, 3.229, -1.883], [-1.759, 3.013, -1.719], [-2.078, 1.615, -1.747], [-1.303, 1.122, -0.324], [-1.283, 1.506, 0.78], [-0.78, -0.251, -0.629], [-0.298, -0.799, 0.562], [0.386, -1.883, 0.225], [0.821, -2.821, 1.199], [0.984, -2.649, 2.585], [1.71, -3.833, 2.902], [1.789, -4.701, 1.86], [1.48, -4.115, 0.871], [0.288, 4.058, -0.177], [1.782, 4.265, -0.856], [0.145, 3.132, -2.846], [-1.835, 3.622, -0.764], [-2.359, 3.415, -2.483], [-1.331, 1.303, -2.501], [-2.971, 1.39, -1.494], [0.286, -2.195, -0.782], [0.705, -1.927, 3.238], [2.003, -4.105, 4.064], [2.22, -5.583, 1.641]],
 "displacements": [[0.145, -0.107, -0.109], [0.079, -0.142, -0.027], [-0.165, -0.077, -0.048], [-0.207, 0.028, -0.135], [0.007, 0.13, 0.022], [0.073, 0.015, 0.042], [-0.03, -0.024, -0.003], [-0.053, 0.067, 0.036], [0.102, 0.091, 0.057], [-0.066, 0.006, 0.035], [-0.086, 0.084, 0.074], [-0.044, 0.089, 0.003], [-0.146, -0.057, 0.097], [0.066, -0.12, 0.177], [0.028, -0.062, -0.247], [0.073, 0.233, 0.221], [-0.147, 0.02, -0.026], [0.112, 0.074, -0.015], [-0.194, -0.1, 0.015], [0.125, 0.234, -0.025], [-0.025, -0.009, 0.105], [-0.015, 0.105, 0.086], [-0.048, -0.014, 0.109], [-0.069, 0.097, 0.177], [-0.174, 0.009, 0.084]],
 "forces": [[-20.8, 92.7, 40.0], [-290.5, 70.9, 139.8], [374.2, 377.8, 241.0], [942.3, -8.8, 301.2], [-68.3, -334.5, -245.2], [-14.2, 124.5, 17.1], [-59.2, 218.5, 36.5], [162.2, -178.3, -29.2], [-209.2, 62.5, 11.0], [148.9, -50.9, 203.0], [177.0, -421.7, -392.3], [33.6, -122.3, 694.8], [206.6, 9.5, 697.5], [-527.2, 701.6, -950.2], [-125.5, 26.1, 255.1], [-29.6, -125.6, -163.1], [142.6, -97.5, -406.1], [-95.3, -104.9, -84.8], [2.2, 155.7, -118.0], [-172.1, -137.1, -17.8], [-611.8, -204.2, 16.2], [49.1, -21.2, -102.3], [-78.7, 208.4, 135.5], [-74.6, 60.9, -317.0], [138.3, -301.8, 37.0]],
 "work": [[8.6], [18.4], [51.2], [118.0], [24.7], [-0.8], [1.8], [10.8], [7.5], [1.5], [39.8], [5.1], [-18.5], [143.6], [34.1], [33.7], [6.2], [8.6], [8.9], [26.6], [-9.4], [5.9], [-7.8], [22.5], [11.8]]}

Sum of the work: 552.9 kJ/mol. Energy above the relaxed shape: 578.1 kJ/mol